Bond strengths (calculated, isolated molecules, 298.15 K, some bonds left out, ±0.02 eV)

CN(C)c1ccc2nc(S)[nH]c2c1:

bond  radicals formed                     bond dissociation enthalpy (eV)
C-H   CN(C)c1c[c]c2nc(S)[nH]c2c1 + [H]    4.950
C-H   CN(C)c1[c]c2[nH]c(S)nc2cc1 + [H]    4.879
C-H   CN(C)c1[c]cc2nc(S)[nH]c2c1 + [H]    4.826
C-N   C[N]C + Sc1nc2cc[c]cc2[nH]1         4.058
C-S   CN(C)c1ccc2n[c][nH]c2c1 + [SH]      3.963
C-H   [CH2]N(C)c1ccc2nc(S)[nH]c2c1 + [H]  3.887
N-H   CN(C)c1ccc2c(c1)[N]C(S)=N2 + [H]    3.668
S-H   CN(C)c1ccc2nc([S])[nH]c2c1 + [H]    3.224
C-N   [CH3] + C[N]c1ccc2nc(S)[nH]c2c1     2.911

COC(=O)C1CCCC(C(F)(F)F)C1:

bond  radicals formed                      bond dissociation enthalpy (eV)
C-F   COC(=O)C1CCCC([C](F)F)C1 + [F]       5.548
C-H   COC(=O)C1[CH]C(C(F)(F)F)CCC1 + [H]   4.367
C-C   COC(=O)C1C[CH]CCC1 + F[C](F)F        4.363
C-O   C[O] + O=[C]C1CCCC(C(F)(F)F)C1       4.354
C-H   COC(=O)C1[CH]CCC(C(F)(F)F)C1 + [H]   4.340
C-H   COC(=O)C1CC[CH]C(C(F)(F)F)C1 + [H]   4.339
C-H   COC(=O)C1CCC[C](C(F)(F)F)C1 + [H]    4.316
C-H   [CH2]OC(=O)C1CCCC(C(F)(F)F)C1 + [H]  4.312
C-H   COC(=O)C1C[CH]CC(C(F)(F)F)C1 + [H]   4.309
C-C   CO[C]=O + FC(F)(F)C1C[CH]CCC1        4.010
C-H   COC(=O)[C]1CCCC(C(F)(F)F)C1 + [H]    3.962
C-O   [CH3] + [O]C(=O)C1CCCC(C(F)(F)F)C1   3.801

C#CC1CCCCCC(CC(=O)C2CCOC2)C1:

bond  radicals formed                        bond dissociation enthalpy (eV)
C-H   [C]#CC1CCCCCC(CC(=O)C2CCOC2)C1 + [H]   5.782
C-C   [C]#C + O=C(CC1C[CH]CCCCC1)C1CCOC1     5.169
C-H   C#CC1CCCCCC(CC(=O)C2[CH]COC2)C1 + [H]  4.270
C-H   C#CC1C[CH]CCCC(CC(=O)C2CCOC2)C1 + [H]  4.182
C-H   C#CC1[CH]CCCCC(CC(=O)C2CCOC2)C1 + [H]  4.147
C-H   C#CC1[CH]C(CC(=O)C2CCOC2)CCCCC1 + [H]  4.136
C-H   C#CC1CCCC[CH]C(CC(=O)C2CCOC2)C1 + [H]  4.119
C-H   C#CC1CCCCCC(CC(=O)C2C[CH]OC2)C1 + [H]  4.099
C-H   C#CC1CC[CH]CCC(CC(=O)C2CCOC2)C1 + [H]  4.098
C-H   C#CC1CCC[CH]CC(CC(=O)C2CCOC2)C1 + [H]  4.087
C-H   C#CC1CCCCC[C](CC(=O)C2CCOC2)C1 + [H]   4.023
C-H   C#CC1CCCCCC(CC(=O)C2[CH]OCC2)C1 + [H]  4.007
C-H   C#CC1CCCCCC([CH]C(=O)C2CCOC2)C1 + [H]  3.999
C-H   C#CC1CCCCCC(CC(=O)[C]2CCOC2)C1 + [H]   3.861
C-C   C#CC1CCCCCC([CH2])C1 + O=[C]C1CCOC1    3.684
C-H   C#C[C]1CCCCCC(CC(=O)C2CCOC2)C1 + [H]   3.656
C-C   C#CC1CCCCCC(C[C]=O)C1 + [CH]1CCOC1     3.533
C-C   C#CC1C[CH]CCCCC1 + [CH2]C(=O)C1CCOC1   3.463

CCOC(=O)C(N)N(C)C:

bond  radicals formed               bond dissociation enthalpy (eV)
C-H   [CH2]COC(=O)C(N)N(C)C + [H]   4.464
N-H   CCOC(=O)C([NH])N(C)C + [H]    4.460
C-O   CC[O] + CN(C)C(N)[C]=O        4.322
C-H   C[CH]OC(=O)C(N)N(C)C + [H]    4.250
C-H   [CH2]N(C)C(N)C(=O)OCC + [H]   4.014
C-C   [CH3] + [CH2]OC(=O)C(N)N(C)C  3.927
C-C   CCO[C]=O + CN(C)[CH]N         3.664
C-N   CCOC(=O)C(N)[N]C + [CH3]      3.465
C-H   CCOC(=O)[C](N)N(C)C + [H]     3.462
C-N   CCOC(=O)[CH]N(C)C + [NH2]     3.065
C-N   CCOC(=O)[CH]N + C[N]C         2.690

Cc1ccc(C2CCCC2)cc1:

bond  radicals formed               bond dissociation enthalpy (eV)
C-H   Cc1[c]cc(C2CCCC2)cc1 + [H]    4.867
C-H   Cc1c[c]c(C2CCCC2)cc1 + [H]    4.843
C-C   [CH3] + [c]1ccc(C2CCCC2)cc1   4.479
C-C   Cc1cc[c]cc1 + [CH]1CCCC1      4.305
C-H   Cc1ccc(C2C[CH]CC2)cc1 + [H]   4.170
C-H   Cc1ccc(C2[CH]CCC2)cc1 + [H]   4.167
C-H   [CH2]c1ccc(C2CCCC2)cc1 + [H]  3.869
C-H   Cc1ccc([C]2CCCC2)cc1 + [H]    3.595